One bond to hydrogen stretched or pressed, calculated positions (Å) and forces (eV/Å, ±0.009). Atoms in the order of the SMILES, hydrogens last

molecule	bond	relaxed length (Å)	length (Å)	force on H, away from its neighbour (eV/Å)	energy above the relaxed shape (eV)
CC[C@H](c1ccccc1)N(C)C	C3–H18	1.106	1.439	-3.749	0.864

CC[C@H](c1ccccc1)N(C)C

29
positions, forces
C -1.473 1.597 1.599 -0.034 0.041 0.001
C -1.502 0.127 1.207 0.300 0.012 0.367
C -0.149 -0.382 0.702 1.676 -0.307 1.879
C 0.350 0.495 -0.424 0.292 0.021 0.298
C -0.298 0.480 -1.660 -0.023 -0.034 0.034
C 0.126 1.312 -2.688 -0.006 -0.010 -0.002
C 1.206 2.170 -2.496 0.012 0.013 0.014
C 1.857 2.190 -1.270 -0.039 -0.030 0.001
C 1.430 1.354 -0.241 0.030 0.066 -0.042
N -0.226 -1.775 0.249 0.345 0.594 0.558
C -0.774 -2.659 1.266 -0.078 -0.081 -0.009
C 1.095 -2.257 -0.128 0.053 -0.059 -0.108
H -1.262 2.236 0.743 -0.007 -0.005 0.006
H -2.433 1.899 2.018 0.011 -0.012 -0.017
H -0.706 1.786 2.352 0.000 -0.037 -0.016
H -2.247 -0.044 0.426 0.028 -0.016 -0.068
H -1.805 -0.459 2.075 -0.007 0.015 -0.028
H 0.789 -0.278 1.788 -2.459 -0.267 -2.817
H -1.125 -0.200 -1.811 -0.011 -0.005 -0.014
H -0.382 1.290 -3.643 0.000 -0.007 0.009
H 1.537 2.816 -3.297 0.000 0.008 -0.020
H 2.699 2.849 -1.113 0.009 0.008 0.003
H 1.941 1.367 0.713 -0.021 -0.027 -0.004
H -0.231 -2.584 2.221 0.023 0.046 -0.042
H -0.696 -3.686 0.912 -0.013 0.027 -0.002
H -1.824 -2.447 1.444 0.008 -0.004 0.000
H 1.012 -3.277 -0.498 -0.019 0.005 -0.011
H 1.513 -1.637 -0.916 -0.005 -0.001 0.011
H 1.794 -2.254 0.723 -0.068 0.043 0.019